Conformers (computed, isolated molecules, atoms numbered as in the SMILES, hydrogens last, machine-learned potential, ±0.1 kcal/mol)

NC[C@@H]1C[C@](Br)(C[C@H](S)Cc2nnsn2)CN1

{"conformer": "1", "shape": "H18-N1-C2-C3 -60°; N1-C2-C3-C4 -177°; C4-C5-C7-C8 64°; C5-C7-C8-S9 -80°; C7-C8-S9-H28 167°", "delta_e_kcal_per_mol": 0.00}
{"conformer": "2", "shape": "H18-N1-C2-C3 70°; N1-C2-C3-C4 64°; C4-C5-C7-C8 -67°; C5-C7-C8-S9 -96°; C7-C8-S9-H28 161°", "delta_e_kcal_per_mol": 0.32}
{"conformer": "3", "shape": "H18-N1-C2-C3 -61°; N1-C2-C3-C4 -178°; C4-C5-C7-C8 177°; C5-C7-C8-S9 -159°; C7-C8-S9-H28 -66°", "delta_e_kcal_per_mol": 0.96}
{"conformer": "4", "shape": "H18-N1-C2-C3 -84°; N1-C2-C3-C4 60°; C4-C5-C7-C8 57°; C5-C7-C8-S9 -97°; C7-C8-S9-H28 172°", "delta_e_kcal_per_mol": 1.24}
{"conformer": "5", "shape": "H18-N1-C2-C3 -58°; N1-C2-C3-C4 -64°; C4-C5-C7-C8 -57°; C5-C7-C8-S9 -84°; C7-C8-S9-H28 82°", "delta_e_kcal_per_mol": 3.38}

NC[C@@H]1C[C@@H]([C@@H](Br)CCc2ccncc2)CC[C@H](CO)CN1

{"conformer": "1", "shape": "H23-N1-C2-C3 74°; N1-C2-C3-C4 180°; C4-C5-C6-Br7 66°; C5-C6-C8-C9 168°; C6-C8-C9-C10 -57°; hydrogen bond N22-H···N1 2.25 Å", "delta_e_kcal_per_mol": 0.00}
{"conformer": "2", "shape": "H23-N1-C2-C3 74°; N1-C2-C3-C4 -179°; C4-C5-C6-Br7 172°; C5-C6-C8-C9 169°; C6-C8-C9-C10 -177°; hydrogen bond N22-H···N1 2.24 Å", "delta_e_kcal_per_mol": 3.59}
{"conformer": "3", "shape": "H23-N1-C2-C3 51°; N1-C2-C3-C4 -178°; C4-C5-C6-Br7 -68°; C5-C6-C8-C9 170°; C6-C8-C9-C10 -179°; hydrogen bond O20-H···N22 2.23 Å", "delta_e_kcal_per_mol": 3.66}
{"conformer": "4", "shape": "H23-N1-C2-C3 175°; N1-C2-C3-C4 -58°; C4-C5-C6-Br7 -176°; C5-C6-C8-C9 -57°; C6-C8-C9-C10 -173°", "delta_e_kcal_per_mol": 4.48}
{"conformer": "5", "shape": "H23-N1-C2-C3 -72°; N1-C2-C3-C4 -179°; C4-C5-C6-Br7 63°; C5-C6-C8-C9 56°; C6-C8-C9-C10 169°", "delta_e_kcal_per_mol": 4.61}

NC[C@@H]1C[C@@H](C(F)(F)F)[C@@H]2CCCC[C@@H]12

{"conformer": "1", "shape": "H16-N1-C2-C3 79°; N1-C2-C3-C4 62°; C4-C5-C6-F7 -59°; C5 on C10 equatorial; C3 on C15 equatorial", "delta_e_kcal_per_mol": 0.00}
{"conformer": "2", "shape": "H16-N1-C2-C3 176°; N1-C2-C3-C4 -61°; C4-C5-C6-F7 -59°; C5 on C10 equatorial; C3 on C15 equatorial", "delta_e_kcal_per_mol": 0.19}
{"conformer": "3", "shape": "H16-N1-C2-C3 58°; N1-C2-C3-C4 -63°; C4-C5-C6-F7 60°; C5 on C10 equatorial; C3 on C15 equatorial", "delta_e_kcal_per_mol": 0.27}
{"conformer": "4", "shape": "H16-N1-C2-C3 -61°; N1-C2-C3-C4 62°; C4-C5-C6-F7 58°; C5 on C10 equatorial; C3 on C15 equatorial", "delta_e_kcal_per_mol": 0.74}
{"conformer": "5", "shape": "H16-N1-C2-C3 170°; N1-C2-C3-C4 -176°; C4-C5-C6-F7 -58°; C5 on C10 equatorial; C3 on C15 equatorial", "delta_e_kcal_per_mol": 1.22}

NC[C@@H]1C[C@@H](C(F)(F)F)[C@@H]2CCCC[C@H]12

{"conformer": "1", "shape": "H16-N1-C2-C3 60°; N1-C2-C3-C4 -179°; C4-C5-C6-F7 -64°; C5 on C10 axial; C3 on C15 equatorial", "delta_e_kcal_per_mol": 0.00}
{"conformer": "2", "shape": "H16-N1-C2-C3 -66°; N1-C2-C3-C4 -62°; C4-C5-C6-F7 56°; C5 on C10 axial; C3 on C15 equatorial", "delta_e_kcal_per_mol": 0.05}
{"conformer": "3", "shape": "H16-N1-C2-C3 61°; N1-C2-C3-C4 -64°; C4-C5-C6-F7 56°; C5 on C10 axial; C3 on C15 equatorial", "delta_e_kcal_per_mol": 0.34}
{"conformer": "4", "shape": "H16-N1-C2-C3 -162°; N1-C2-C3-C4 47°; C4-C5-C6-F7 177°; C5 on C10 axial; C3 on C15 equatorial", "delta_e_kcal_per_mol": 1.75}
{"conformer": "5", "shape": "H16-N1-C2-C3 53°; N1-C2-C3-C4 44°; C4-C5-C6-F7 -63°; C5 on C10 axial; C3 on C15 equatorial", "delta_e_kcal_per_mol": 2.42}